**Isomers, computed (gas phase, 298.15 K)**

C6H11NO (±0.8 kJ/mol)

isomer: relative enthalpy (kJ/mol)
C/C=C\N(C)CC=O: 14.6
C/C=C/N(C)CC=O: 0.0

C7H11NO2 (±1.9 kJ/mol)

C=C[C@H](N)OC/C=C/C=O: 249.1
COC(=O)[C@H]1C=C(CN)C1: 208.2
C#CCC[C@H](CO)C(N)=O: 181.6
CC#C[C@H](CO)CC(N)=O: 169.3
CC(=O)N1CCCCC1=O: 0.0

C11H17N5O2 (±1.2 kJ/mol)

CO/C(=C/N(N)C(C)C)c1nccc(/C=N\O)n1: 26.9
CO/C(=C/N(N)C(C)C)c1nccc(/C=N/O)n1: 17.9
CO/C(=C\N(N)C(C)C)c1nccc(/C=N/O)n1: 1.2
CO/C(=C\N(N)C(C)C)c1nccc(/C=N\O)n1: 0.0

C14H10F2N2O (±1.2 kJ/mol)

C#Cc1nc(C)c(C(F)F)c2ccc(/C=N\O)cc12: 11.6
C#Cc1nc(C)c(C(F)F)c2ccc(/C=N/O)cc12: 0.0

C12H12O2 (±1 kJ/mol)

C=C(/C=C\Oc1ccccc1)[C@H]1CO1: 0.2
C=C(/C=C/Oc1ccccc1)[C@H]1CO1: 0.0

C7H11F (±0.8 kJ/mol)

C=C(C)[C@H]1CC[C@H]1F: 9.8
C=C(C)[C@H]1CC[C@@H]1F: 0.0

C7H8O2 (±0.8 kJ/mol)

C#C/C=C(\O)CC(C)=O: 0.1
C#C/C=C(/O)CC(C)=O: 0.0

C10H14OS2 (±1 kJ/mol)

C#CS[C@]1(OC)C[C@@H]2CCS[C@H]2C1: 31.9
C#CS[C@]1(OC)C[C@H]2CCS[C@@H]2C1: 31.4
C#CS[C@]1(OC)C[C@@H]2CCS[C@@H]2C1: 2.6
C#CS[C@]1(OC)C[C@H]2CCS[C@H]2C1: 0.0